**Computed geometry (isolated molecules, Å, at the energy minimum)**

CC(=O)C[C@@H](NC(C)=O)c1ccno1, C9H12N2O3

26
CC(=O)C[C@@H](NC(C)=O)c1ccno1 C9H12N2O3
C 0.9746 -0.1487 -3.3013
C 0.4423 -0.2928 -1.9043
O 0.1530 -1.3736 -1.4326
C 0.2840 0.9862 -1.1093
C 0.1075 0.7522 0.3905
N -1.0954 0.0166 0.7011
C -2.2294 0.6690 1.0844
C -3.4597 -0.1939 1.2037
O -2.2513 1.8650 1.3163
C 1.2929 0.0567 0.9818
C 1.4498 -0.8226 2.0006
C 2.8503 -1.0495 2.0230
N 3.4816 -0.3708 1.1026
O 2.4852 0.3421 0.4303
H 2.0145 0.1762 -3.2480
H 0.9143 -1.0974 -3.8246
H 0.4229 0.6202 -3.8420
H -0.5942 1.5151 -1.4886
H 1.1436 1.6307 -1.2956
H -0.0103 1.7242 0.8719
H -1.1521 -0.9203 0.3375
H -3.9416 0.0200 2.1538
H -3.2425 -1.2571 1.1336
H -4.1514 0.0830 0.4103
H 0.6886 -1.2435 2.6291
H 3.4227 -1.6868 2.6757

Rotational constants (GHz): 0.849, 0.542, 0.395

CC(=O)C[C@@H](ONc1nc(S(N)(=O)=O)c(C)[nH]1)c1ncco1, C11H15N5O5S

37
CC(=O)C[C@@H](ONc1nc(S(N)(=O)=O)c(C)[nH]1)c1ncco1 C11H15N5O5S
C 2.0088 -2.9250 2.7799
C 1.0266 -2.0237 2.0899
O 1.0921 -0.8152 2.1856
C -0.0579 -2.7089 1.2852
C -0.8934 -1.7422 0.4710
O -0.0280 -1.2660 -0.5505
N -0.6713 -0.1852 -1.2202
C 0.0793 0.9834 -1.0311
N 0.1603 1.9553 -1.8945
C 0.8769 2.9300 -1.2176
S 1.2734 4.4147 -2.0393
N -0.1326 4.9236 -2.7023
O 1.6377 5.3720 -1.0456
O 2.1358 4.1134 -3.1305
C 1.2275 2.5236 0.0415
C 2.0155 3.1370 1.1415
N 0.6920 1.2553 0.1450
C -2.1119 -2.3907 -0.0968
N -3.3151 -2.3233 0.3634
C -4.0500 -3.1460 -0.4851
C -3.2252 -3.6604 -1.4197
O -1.9640 -3.1866 -1.1800
H 1.4877 -3.7133 3.3222
H 2.6320 -2.3486 3.4554
H 2.6342 -3.4084 2.0282
H 0.3912 -3.4613 0.6337
H -0.7004 -3.2456 1.9877
H -1.2323 -0.9165 1.0977
H -0.6808 -0.4202 -2.2060
H -0.8195 5.1504 -1.9967
H -0.4834 4.2485 -3.3693
H 1.4505 3.1231 2.0732
H 2.2545 4.1645 0.8885
H 2.9435 2.5882 1.3022
H 0.7993 0.6084 0.9183
H -5.1068 -3.2931 -0.3610
H -3.3460 -4.3112 -2.2637

Rotational constants (GHz): 0.442, 0.129, 0.107

CC(=O)C[C@@H](c1ccccc1NO)[C@@H]1CC[C@@H](N)N1, C14H21N3O2

40
CC(=O)C[C@@H](c1ccccc1NO)[C@@H]1CC[C@@H](N)N1 C14H21N3O2
C -1.9045 3.0102 1.5850
C -0.8968 2.5147 0.5926
O -0.8131 2.9832 -0.5288
C 0.0542 1.4294 1.0469
C 0.2819 0.3568 -0.0322
C 1.6822 -0.1982 0.0124
C 2.0445 -1.2414 0.8605
C 3.3345 -1.7640 0.8596
C 4.2910 -1.2363 0.0027
C 3.9569 -0.1737 -0.8286
C 2.6658 0.3470 -0.8283
N 2.3109 1.3811 -1.7361
O 2.0298 2.5964 -1.0186
C -0.8011 -0.7075 0.0484
C -0.7524 -1.8037 -1.0129
C -2.1669 -2.3743 -0.9355
C -3.0543 -1.1864 -0.5012
N -3.9585 -1.5993 0.5513
N -2.1273 -0.0923 -0.1217
H -2.4564 3.8531 1.1816
H -1.4019 3.2942 2.5104
H -2.5818 2.1880 1.8174
H -0.3041 0.9733 1.9708
H 0.9981 1.9338 1.2661
H 0.1706 0.8384 -1.0069
H 1.3033 -1.6703 1.5219
H 3.5863 -2.5803 1.5215
H 5.2952 -1.6353 -0.0088
H 4.7031 0.2623 -1.4810
H 3.1169 1.6184 -2.2999
H 1.0881 2.7522 -1.1839
H -0.7846 -1.1742 1.0414
H -0.5642 -1.3420 -1.9860
H 0.0219 -2.5486 -0.8367
H -2.5096 -2.8178 -1.8673
H -2.2208 -3.1506 -0.1701
H -3.6694 -0.8273 -1.3258
H -4.4747 -0.7976 0.8898
H -3.4313 -1.9601 1.3373
H -2.0615 0.5486 -0.9071

Rotational constants (GHz): 0.496, 0.291, 0.215

CC(=O)C[C@@H](c1ccccc1NO)[C@@H]1CC[C@H](N)N1, C14H21N3O2

40
CC(=O)C[C@@H](c1ccccc1NO)[C@@H]1CC[C@H](N)N1 C14H21N3O2
C -2.9752 0.9970 3.0540
C -1.9056 1.7632 2.3206
O -1.1954 2.5693 2.8857
C -1.7449 1.4633 0.8476
C -0.7756 0.2813 0.6391
C -0.9015 -0.3183 -0.7519
C -1.3490 0.4492 -1.8285
C -1.4412 -0.0667 -3.1159
C -1.0864 -1.3913 -3.3406
C -0.6508 -2.1848 -2.2894
C -0.5547 -1.6628 -0.9965
N -0.1509 -2.4849 0.0684
O 0.7390 -3.5127 -0.3413
C 0.6635 0.7209 1.0063
C 1.3740 1.5770 -0.0553
C 2.8364 1.1516 0.0617
C 2.7282 -0.3450 0.3704
N 2.5505 -1.2044 -0.8054
N 1.5509 -0.4476 1.2344
H -3.9520 1.3582 2.7289
H -2.9302 -0.0641 2.8084
H -2.8726 1.1437 4.1243
H -1.3687 2.3608 0.3570
H -2.7143 1.2060 0.4197
H -1.0539 -0.4958 1.3587
H -1.6222 1.4825 -1.6634
H -1.7850 0.5589 -3.9268
H -1.1509 -1.8114 -4.3346
H -0.3754 -3.2161 -2.4469
H 0.3626 -1.9320 0.7521
H 1.5539 -3.0234 -0.5652
H 0.5956 1.2928 1.9324
H 0.9908 1.3516 -1.0511
H 1.2290 2.6402 0.1233
H 3.4233 1.3600 -0.8318
H 3.3081 1.6551 0.9079
H 3.6000 -0.7222 0.9030
H 3.3977 -1.1900 -1.3611
H 1.8124 -0.8336 -1.3985
H 1.8407 -0.4755 2.2002

Rotational constants (GHz): 0.478, 0.317, 0.259

CC(=O)C[C@@H](c1ccccc1NO)[C@H]1CC[C@@H](N)N1, C14H21N3O2

40
CC(=O)C[C@@H](c1ccccc1NO)[C@H]1CC[C@@H](N)N1 C14H21N3O2
C 3.7773 0.3849 0.5329
C 2.7530 1.4517 0.7958
O 2.9198 2.6088 0.4745
C 1.4625 1.0245 1.4732
C 0.2839 1.2003 0.5028
C 0.4514 0.4302 -0.7982
C 0.4267 1.1632 -1.9862
C 0.5754 0.5696 -3.2336
C 0.7643 -0.8031 -3.3061
C 0.8103 -1.5622 -2.1444
C 0.6597 -0.9618 -0.8937
N 0.7825 -1.7267 0.2871
O 0.4103 -3.0903 0.0596
C -1.0655 1.0077 1.2153
C -2.2803 1.3133 0.3281
C -3.3755 0.4202 0.9020
C -2.6107 -0.8557 1.2431
N -2.5324 -1.7198 0.0875
N -1.2925 -0.3668 1.7332
H 4.1216 -0.0233 1.4849
H 4.6157 0.7929 -0.0224
H 3.3117 -0.4362 -0.0138
H 1.3072 1.6865 2.3279
H 1.5372 -0.0001 1.8318
H 0.3042 2.2559 0.2173
H 0.2886 2.2351 -1.9216
H 0.5473 1.1727 -4.1294
H 0.8805 -1.2897 -4.2643
H 0.9504 -2.6303 -2.1936
H 0.1016 -1.3810 0.9727
H 1.1834 -3.5770 0.3526
H -1.0627 1.7034 2.0604
H -2.5318 2.3720 0.3466
H -2.0691 1.0448 -0.7083
H -4.1984 0.2335 0.2167
H -3.7736 0.8597 1.8179
H -3.0779 -1.4233 2.0469
H -2.1376 -1.2268 -0.7051
H -1.9196 -2.5059 0.2665
H -1.2991 -0.3511 2.7433

Rotational constants (GHz): 0.470, 0.340, 0.290

CC(=O)C[C@@H](c1ccccc1NO)[C@H]1CC[C@H](N)N1, C14H21N3O2

40
CC(=O)C[C@@H](c1ccccc1NO)[C@H]1CC[C@H](N)N1 C14H21N3O2
C 0.4874 4.3143 -1.5187
C -0.0140 2.9128 -1.7582
O -0.8916 2.6819 -2.5619
C 0.6412 1.8270 -0.9307
C -0.0255 0.4609 -1.0828
C 0.9161 -0.6996 -0.8064
C 1.0674 -1.6619 -1.8057
C 1.9020 -2.7643 -1.6632
C 2.6208 -2.9131 -0.4860
C 2.5059 -1.9675 0.5244
C 1.6655 -0.8636 0.3771
N 1.6067 0.1283 1.3798
O 1.8860 -0.4209 2.6722
C -1.3662 0.4135 -0.3257
C -2.1731 -0.8792 -0.5928
C -2.7077 -1.2855 0.7797
C -1.6005 -0.7987 1.7019
N -2.0243 -0.6057 3.0731
N -1.2067 0.5052 1.1467
H 0.0954 4.6680 -0.5638
H 1.5741 4.3331 -1.4483
H 0.1453 4.9720 -2.3116
H 0.6658 2.1594 0.1091
H 1.6892 1.7797 -1.2417
H -0.3013 0.3769 -2.1368
H 0.5054 -1.5371 -2.7231
H 1.9872 -3.4891 -2.4597
H 3.2753 -3.7624 -0.3479
H 3.0569 -2.0805 1.4446
H 0.6481 0.4833 1.4495
H 2.6294 0.1063 2.9720
H -1.9347 1.2812 -0.6614
H -1.5139 -1.6574 -0.9783
H -2.9598 -0.7152 -1.3260
H -2.8989 -2.3549 0.8643
H -3.6231 -0.7434 1.0280
H -0.7378 -1.4706 1.6101
H -1.2153 -0.4722 3.6675
H -2.5030 -1.4308 3.4079
H -1.8738 1.1698 1.5226

Rotational constants (GHz): 0.410, 0.322, 0.261